**Conformers, calculated (isolated molecules, atoms numbered as in the SMILES, hydrogens last, ±0.1 kcal/mol)**

NNCc1c(/C=N/O)cc(C(N)=O)nc1N

| conformer | shape | energy above the lowest (kcal/mol) |
| --- | --- | --- |
| 1 | H17-N1-N2-C3 -152°; N1-N2-C3-C4 -57°; N2-C3-C4-C5 -90°; C4-C5-C6-N7 27°; C6-N7-O8-H23 -180° | 0.00 |
| 2 | H17-N1-N2-C3 -85°; N1-N2-C3-C4 71°; N2-C3-C4-C5 -122°; C4-C5-C6-N7 -20°; C6-N7-O8-H23 177° | 1.61 |
| 3 | H17-N1-N2-C3 -33°; N1-N2-C3-C4 176°; N2-C3-C4-C5 -116°; C4-C5-C6-N7 -172°; C6-N7-O8-H23 180° | 1.89 |
| 4 | H17-N1-N2-C3 -154°; N1-N2-C3-C4 -59°; N2-C3-C4-C5 -88°; C4-C5-C6-N7 176°; C6-N7-O8-H23 -180° | 2.34 |
| 5 | H17-N1-N2-C3 159°; N1-N2-C3-C4 180°; N2-C3-C4-C5 -114°; C4-C5-C6-N7 -176°; C6-N7-O8-H23 -180° | 2.40 |

NNCc1c(/C=N\O)cc(C(N)=O)nc1N

| conformer | shape | energy above the lowest (kcal/mol) |
| --- | --- | --- |
| 1 | H17-N1-N2-C3 -83°; N1-N2-C3-C4 71°; N2-C3-C4-C5 -126°; C4-C5-C6-N7 -62°; C6-N7-O8-H23 -176° | 0.00 |
| 2 | H17-N1-N2-C3 -82°; N1-N2-C3-C4 70°; N2-C3-C4-C5 -124°; C4-C5-C6-N7 -131°; C6-N7-O8-H23 180° | 1.39 |
| 3 | H17-N1-N2-C3 153°; N1-N2-C3-C4 61°; N2-C3-C4-C5 -105°; C4-C5-C6-N7 -132°; C6-N7-O8-H23 179° | 3.25 |
| 4 | H17-N1-N2-C3 -91°; N1-N2-C3-C4 61°; N2-C3-C4-C5 -105°; C4-C5-C6-N7 -64°; C6-N7-O8-H23 -178° | 3.37 |

O=C(O)c1ccccc1C(=O)[C@H]1OCC[C@H]1C(=O)OCCl

| conformer | shape | energy above the lowest (kcal/mol) |
| --- | --- | --- |
| 1 | O1-C2-O3-H22 -1°; O1-C2-C4-C5 -130°; C8-C9-C10-O11 -136°; C9-C10-C12-O13 -20°; C15-C16-C17-O18 67° | 0.00 |
| 2 | O1-C2-O3-H22 8°; O1-C2-C4-C5 50°; C8-C9-C10-O11 -145°; C9-C10-C12-O13 -3°; C15-C16-C17-O18 -102° | 0.72 |
| 3 | O1-C2-O3-H22 2°; O1-C2-C4-C5 -173°; C8-C9-C10-O11 -86°; C9-C10-C12-O13 -73°; C15-C16-C17-O18 -125° | 0.91 |
| 4 | O1-C2-O3-H22 -2°; O1-C2-C4-C5 -17°; C8-C9-C10-O11 -59°; C9-C10-C12-O13 150°; C15-C16-C17-O18 -151° | 1.48 |
| 5 | O1-C2-O3-H22 -7°; O1-C2-C4-C5 -41°; C8-C9-C10-O11 135°; C9-C10-C12-O13 148°; C15-C16-C17-O18 156° | 1.70 |